Geometry (calculated, gas phase, Å, at the energy minimum)

21
C8H10O2S
H 1.800 1.188 -1.952
S 2.421 0.990 1.092
C 1.603 0.275 -1.404
H -3.938 -0.558 1.216
C 0.787 0.695 1.692
C 2.563 -0.100 -0.317
C 0.528 -0.423 -1.653
H 0.674 1.358 2.546
C -1.778 -0.887 -1.151
C -4.075 -0.470 0.140
C -2.817 -0.700 -0.563
O 3.353 0.533 2.081
H -4.822 -1.198 -0.169
H 2.410 -1.114 0.044
H -4.459 0.526 -0.074
H -0.545 -1.937 -2.582
H 3.603 0.020 -0.622
H 0.703 -0.342 2.003
C -0.561 -1.134 -1.855
H 0.063 0.938 0.919
O 2.486 2.339 0.609

Structure: CC#CC=C=CCS(C)(=O)=O